Relaxed molecules: computed positions (Å); atoms in no particular order

atom x y z
H1 0.424 0.607 1.479
H2 2.526 2.709 -1.865
H3 0.970 2.156 -2.542
O4 -1.293 1.740 1.654
C5 1.099 -2.255 0.674
C6 1.462 2.604 -1.681
C7 -1.577 -3.138 -0.552
Si8 -0.360 -1.736 -0.364
O9 2.107 1.277 0.220
C10 -1.284 -0.353 0.537
H11 1.093 -0.529 -1.979
H12 1.635 -3.080 0.201
C13 -0.654 2.592 2.473
H14 -1.688 -0.776 1.461
H15 -2.437 -2.836 -1.150
H16 1.012 3.579 -1.510
F17 0.054 1.958 3.414
H18 -0.560 -0.652 -2.592
C19 0.223 -1.183 -2.050
F20 -1.561 3.342 3.071
O21 -0.080 1.541 -0.277
H22 0.516 -2.049 -2.646
H23 -2.135 -0.020 -0.061
H24 -1.112 -3.991 -1.047
H25 1.804 -1.431 0.798
F26 0.198 3.395 1.828
H27 0.786 -2.588 1.665
C28 1.248 1.746 -0.476
C29 -0.465 0.850 0.903
H30 -1.947 -3.476 0.417

SMILES: CC(=O)O[C@H](C[Si](C)(C)C)OC(F)(F)F

atom x y z
O1 0.555 1.551 0.073
C2 -0.949 -1.509 0.467
H3 -1.799 -1.918 1.012
H4 -0.139 -2.236 0.519
H5 1.417 3.116 -0.859
H6 -2.093 -0.451 -1.035
H7 -0.462 -0.885 -1.551
O8 1.775 -0.291 0.477
H9 2.552 2.127 0.108
F10 -1.518 0.655 1.256
C11 0.742 0.326 0.552
H12 -0.219 -0.511 2.235
H13 1.965 1.520 -1.449
H14 -1.711 -2.121 -1.457
C15 1.706 2.111 -0.574
C16 -1.327 -1.222 -0.979
C17 -0.492 -0.266 1.207

SMILES: CC[C@H](F)C(=O)OC

atom x y z
C1 0.899 -0.600 0.077
H2 -0.885 -0.052 -1.074
C3 -0.332 0.130 -0.165
H4 -0.225 1.219 1.664
N5 1.493 -1.476 -0.648
C6 -0.754 1.013 0.745
Br7 -2.323 2.008 0.541
H8 1.428 -0.401 1.005
Cl9 0.702 -1.841 -2.145

SMILES: Cl/N=C\C=C\Br

atom x y z
C1 1.217 -1.082 0.259
C2 -2.769 0.074 -1.397
C3 -4.248 0.117 -1.686
H4 2.569 -0.158 -1.112
H5 -4.431 0.869 -2.443
O6 1.253 -2.072 1.016
H7 2.528 1.914 2.628
H8 2.555 3.097 0.550
C9 -1.158 -1.258 -0.052
C10 2.516 0.997 0.688
H11 -4.797 0.374 -0.780
C12 2.540 2.153 0.024
C13 2.493 -0.326 -0.038
H14 0.001 0.266 -0.970
H15 1.602 0.409 2.537
H16 3.323 -0.954 0.290
C17 0.005 -0.597 -0.330
O18 -1.974 0.854 -1.866
H19 -3.138 -1.558 -0.194
H20 -4.604 -0.851 -2.036
N21 -2.413 -0.944 -0.528
O22 -1.211 -2.315 0.737
C23 2.499 0.921 2.185
H24 2.545 2.182 -1.058
H25 -0.253 -2.460 1.029
H26 3.350 0.347 2.550

SMILES: C=C(C)CC(=O)/C=C(\O)NC(C)=O

atom x y z
H1 -3.985 1.703 2.231
O2 -2.083 1.122 1.971
C3 -1.157 0.526 1.173
H4 -3.420 1.829 0.551
H5 -3.812 0.237 1.243
C6 -1.418 0.028 -0.100
H7 1.614 -2.035 -1.815
H8 -2.403 0.090 -0.533
H9 2.128 -0.255 1.397
C10 -0.388 -0.571 -0.824
C11 -3.396 1.222 1.458
H12 2.726 -1.795 -0.471
H13 2.057 0.277 -2.604
F14 3.759 -0.792 -2.651
H15 -0.604 -0.964 -1.811
C16 1.137 -0.175 0.969
H17 3.173 0.522 -1.245
C18 2.008 -1.294 -1.121
H19 0.312 0.812 2.697
C20 0.896 -0.687 -0.310
C21 2.732 -0.222 -1.909
C22 0.130 0.423 1.705

SMILES: COc1ccc(CCF)cc1

atom x y z
H1 -0.196 1.401 -0.694
H2 -3.352 -0.900 -0.433
H3 2.006 -1.446 -2.028
F4 1.923 2.888 3.244
H5 -2.352 -2.253 0.113
C6 -1.396 -0.989 -1.329
H7 1.621 -0.888 0.378
C8 -2.338 -1.202 -0.180
F9 0.545 1.334 3.776
H10 0.965 -0.034 -2.518
H11 0.117 -2.422 -0.741
C12 0.494 0.917 -0.015
H13 -2.823 -0.182 -2.651
C14 -1.794 -0.472 -2.494
C15 0.859 1.612 1.055
H16 -1.105 -0.337 -3.316
C17 0.008 -1.393 -1.061
H18 0.522 2.613 1.276
O19 1.788 1.082 1.949
C20 0.953 -0.439 -0.341
C21 1.725 1.567 3.199
C22 1.169 -0.807 -1.793
H23 -2.006 -0.633 0.691
F24 2.666 0.980 3.914

SMILES: C=C(C)[C@H]1C[C@H]1/C=C\OC(F)(F)F